Calculated enthalpies of isomers of C9H14O3 (gas phase, 298.15 K, machine-learned potential, ±0.9 kJ/mol):

isomer	enthalpy above the lowest of these (kJ/mol)
COC(=O)[C@H]1CCC[C@H]1C(C)=O	4.5
COC(=O)[C@H]1CCC[C@@H]1C(C)=O	0.0